# Bonds broken and formed (calculated, gas phase, 298.15 K, bond dissociation enthalpies in kcal/mol, from a machine-learned potential, ±0.5 kcal/mol)

CC1CCC(O)CC1 + S -> CC1CCC(S)CC1 + O: ΔH -6.8 kcal/mol
  broken: C-O in CC1CCC(O)CC1 96.0, S-H in S 90.9
  formed: C-S in CC1CCC(S)CC1 75.1, O-H in O 118.6

CCC1CCC(C#N)CC1 + CCl -> CC1CCC(C#N)CC1 + CCCl: ΔH -2.6 kcal/mol
  broken: C-C in CCC1CCC(C#N)CC1 88.0, C-Cl in CCl 83.6
  formed: C-C in CC1CCC(C#N)CC1 89.5, C-Cl in CCCl 84.7

CCC1CCC(C(N)=O)CC1 + ClCl -> CC(Cl)C1CCC(C(N)=O)CC1 + Cl: ΔH -31.5 kcal/mol
  broken: C-H in CCC1CCC(C(N)=O)CC1 98.6, Cl-Cl in ClCl 57.8
  formed: C-Cl in CC(Cl)C1CCC(C(N)=O)CC1 84.9, H-Cl in Cl 103.0